Heats of reaction, calculated (isolated molecules, 298.15 K, ±3 kJ/mol)

{"reaction": "C=C(C)C(C)CO + C → C=CC(C)CO + CC", "reaction_enthalpy_kj_per_mol": 23}
{"reaction": "C=C(C)C(C)CO + Br → CC(CO)C(C)(C)Br", "reaction_enthalpy_kj_per_mol": -68}
{"reaction": "C=C(C)C(C)CO → C=C(C)C(=C)C + O", "reaction_enthalpy_kj_per_mol": 19}
{"reaction": "C=C(C)C(C)CO + Cl → CC(CO)C(C)(C)Cl", "reaction_enthalpy_kj_per_mol": -62}
{"reaction": "C=C(C)C(CO)CCOC + Cl → COCCC(CO)C(C)CCl", "reaction_enthalpy_kj_per_mol": -49}
{"reaction": "C=C(C)C(CO)CCOC + ClCl → C=C(C)C(CO)C(Cl)COC + Cl", "reaction_enthalpy_kj_per_mol": -122}
{"reaction": "C=C(C)C(CO)CCOC + C → C=CC + COCCC(C)CO", "reaction_enthalpy_kj_per_mol": 18}
{"reaction": "C=C(C)C(CO)CCOC + O → COCCC(CO)C(C)CO", "reaction_enthalpy_kj_per_mol": -18}
{"reaction": "C=C(C)C(CO)C[Si](C)(C)C → C=C(C)C(=C)C[Si](C)(C)C + O", "reaction_enthalpy_kj_per_mol": 25}
{"reaction": "C=C(C)C(CO)C[Si](C)(C)C + C=CC=C → CC1(C(CO)C[Si](C)(C)C)CC=CCC1", "reaction_enthalpy_kj_per_mol": -138}
{"reaction": "C=C(C)C(CO)C[Si](C)(C)C → C=C(C)C(C=O)C[Si](C)(C)C + [H][H]", "reaction_enthalpy_kj_per_mol": 74}
{"reaction": "C=C(C)C(CO)C[Si](C)(C)C + [H][H] → CC(C)C(CO)C[Si](C)(C)C", "reaction_enthalpy_kj_per_mol": -104}
{"reaction": "C=C(C)CC(CO)CCO + BrBr → CC(Br)(CBr)CC(CO)CCO", "reaction_enthalpy_kj_per_mol": -116}
{"reaction": "C=C(C)CC(CO)CCO + C → C=C(C)C + CC(CO)CCO", "reaction_enthalpy_kj_per_mol": 12}
{"reaction": "C=C(C)CC(CO)CCO → C=CC(CO)CC(=C)C + O", "reaction_enthalpy_kj_per_mol": 42}
{"reaction": "C=C(C)CC(CO)CCO + [H][H] → CC(C)CC(CO)CCO", "reaction_enthalpy_kj_per_mol": -112}